Bonds broken and formed (computed, gas phase, 298.15 K, bond dissociation enthalpies in kJ/mol, ±2 kJ/mol):

CSC(O)C(=O)OCC#N + hydrogen chloride, Cl → N#CCOC(=O)C(O)SCCl + hydrogen, [H][H]
Broken: C-H in CSC(O)C(=O)OCC#N 404, Cl-H in hydrogen chloride, Cl 431
Formed: C-Cl in N#CCOC(=O)C(O)SCCl 323, H-H in hydrogen, [H][H] 435
ΔH = 835 - 758 = 77 kJ/mol